A distorted molecule: computed positions (Å) and forces (eV/Å, ±0.009); atoms in the order of the SMILES, hydrogens last

CC(=O)CP

Energy above the relaxed shape: 2.314 eV

Positions:
C1 0.154 -1.184 -0.874
C2 -0.588 -0.411 0.132
O3 -1.924 -0.622 0.324
C4 0.116 0.344 1.149
P5 0.384 2.109 0.371
H6 0.599 -2.156 -0.498
H7 0.717 -0.613 -1.437
H8 -0.528 -1.784 -1.604
H9 -0.212 0.470 2.029
H10 1.239 -0.048 1.197
H11 0.783 1.800 -0.907
H12 -1.114 2.199 0.014

Forces:
C1 -3.946 -5.490 0.309
C2 -7.579 -2.794 2.468
O3 6.300 1.264 -1.315
C4 6.658 0.050 -7.399
P5 -2.595 0.079 1.178
H6 0.414 1.710 0.405
H7 3.502 2.500 -2.559
H8 0.350 1.780 1.075
H9 -3.046 0.685 6.208
H10 -2.223 0.681 0.090
H11 0.152 -0.575 -0.759
H12 2.016 0.111 0.298